Proton affinity by substituent (computed, gas phase, 298.15 K, ±0.02 eV):

{"substituent": "trifluoromethyl", "molecule": "N#Cc1cccc(C(=O)CC(F)(F)F)c1", "product": "N#Cc1cccc(C(=[OH+])CC(F)(F)F)c1", "proton_affinity_ev": 8.245}
{"substituent": "bromo", "molecule": "N#Cc1cccc(C(=O)CBr)c1", "product": "N#Cc1cccc(C(=[OH+])CBr)c1", "proton_affinity_ev": 8.456}
{"substituent": "chloro", "molecule": "N#Cc1cccc(C(=O)CCl)c1", "product": "N#Cc1cccc(C(=[OH+])CCl)c1", "proton_affinity_ev": 8.457}
{"substituent": "benzyl", "molecule": "N#Cc1cccc(C(=O)CCc2ccccc2)c1", "product": "N#Cc1cccc(C(=[OH+])CCc2ccccc2)c1", "proton_affinity_ev": 8.831}
{"substituent": "acetyl", "molecule": "CC(=O)CC(=O)c1cccc(C#N)c1", "product": "CC(=O)CC(=[OH+])c1cccc(C#N)c1", "proton_affinity_ev": 8.973}